Conformers of CO[C@H](N)[C@@H](C)Oc1noc(NO/C=C/C2CCCCC2)c1F (computed, isolated molecules, atoms numbered as in the SMILES, hydrogens last, ±0.1 kcal/mol)

| conformer | shape | relative energy (kcal/mol) |
| --- | --- | --- |
| 1 | C1-O2-C3-N4 -72°; O2-C3-N4-H28 -46°; O2-C3-C5-C6 70°; C3-C5-O7-C8 78°; C5-O7-C8-N9 -2°; C15 on C16 equatorial | 0.00 |
| 2 | C1-O2-C3-N4 -63°; O2-C3-N4-H28 97°; O2-C3-C5-C6 63°; C3-C5-O7-C8 157°; C5-O7-C8-N9 -2°; C15 on C16 equatorial | 2.34 |
| 3 | C1-O2-C3-N4 -71°; O2-C3-N4-H28 160°; O2-C3-C5-C6 -170°; C3-C5-O7-C8 -55°; C5-O7-C8-N9 -7°; C15 on C16 equatorial | 3.39 |
| 4 | C1-O2-C3-N4 66°; O2-C3-N4-H28 -66°; O2-C3-C5-C6 98°; C3-C5-O7-C8 156°; C5-O7-C8-N9 -1°; C15 on C16 equatorial | 4.47 |
| 5 | C1-O2-C3-N4 -63°; O2-C3-N4-H28 93°; O2-C3-C5-C6 63°; C3-C5-O7-C8 176°; C5-O7-C8-N9 135°; C15 on C16 equatorial | 4.77 |